**Computed electron affinities of radicals (isolated molecules, 298.15 K, ±0.4 kcal/mol)**

radical,anion,electron affinity (kcal/mol)
CCC[C](O)C#N,CCC[C-](O)C#N,24.5
CCCC([O])C#N,CCCC([O-])C#N,66.1
[O]CN1CCC(S)C1,[O-]CN1CCC(S)C1,53.3
OCN1CCC([S])C1,OCN1CCC([S-])C1,53.6